## Bond strengths (computed, isolated molecules, 298.15 K, ±0.6 kcal/mol)

### O=C(O)C1CCC(CO)CC1

bond: radicals formed; bond dissociation enthalpy (kcal/mol)
O-H: [O]C(=O)C1CCC(CO)CC1 + hydrogen atom ([H]); 109.2
C-O: O=[C]C1CCC(CO)CC1 + hydroxyl radical ([OH]); 109.2
O-H: [O]CC1CCC(C(=O)O)CC1 + hydrogen atom ([H]); 104.6
C-H: O=C(O)C1[CH]CC(CO)CC1 + hydrogen atom ([H]); 99.8
C-H: O=C(O)C1C[CH]C(CO)CC1 + hydrogen atom ([H]); 99.5
C-H: O=C(O)C1CC[C](CO)CC1 + hydrogen atom ([H]); 97.8
C-H: O=C(O)C1CCC([CH]O)CC1 + hydrogen atom ([H]); 95.3
C-O: [CH2]C1CCC(C(=O)O)CC1 + hydroxyl radical ([OH]); 94.5
C-C: O=[C]O + OCC1CC[CH]CC1; 92.1
C-H: O=C(O)[C]1CCC(CO)CC1 + hydrogen atom ([H]); 90.8
C-C: O=C(O)C1CC[CH]CC1 + [CH2]O; 86.1

### O=C(O)C1CCC(Cc2ccccc2)CC1

C-H: O=C(O)C1CCC(Cc2cc[c]cc2)CC1 + hydrogen atom ([H]); 112.9
C-H: O=C(O)C1CCC(Cc2[c]cccc2)CC1 + hydrogen atom ([H]); 112.5
C-H: O=C(O)C1CCC(Cc2c[c]ccc2)CC1 + hydrogen atom ([H]); 112.5
C-O: O=[C]C1CCC(Cc2ccccc2)CC1 + hydroxyl radical ([OH]); 109.1
O-H: [O]C(=O)C1CCC(Cc2ccccc2)CC1 + hydrogen atom ([H]); 108.9
C-C: [CH2]C1CCC(C(=O)O)CC1 + phenyl radical ([c]1ccccc1); 103.7
C-H: O=C(O)C1[CH]CC(Cc2ccccc2)CC1 + hydrogen atom ([H]); 99.8
C-H: O=C(O)C1C[CH]C(Cc2ccccc2)CC1 + hydrogen atom ([H]); 99.3
C-H: O=C(O)C1CC[C](Cc2ccccc2)CC1 + hydrogen atom ([H]); 97.6
C-C: O=[C]O + [CH]1CCC(Cc2ccccc2)CC1; 92.1
C-H: O=C(O)[C]1CCC(Cc2ccccc2)CC1 + hydrogen atom ([H]); 91.7
C-H: O=C(O)C1CCC([CH]c2ccccc2)CC1 + hydrogen atom ([H]); 88.6
C-C: O=C(O)C1CC[CH]CC1 + benzyl radical ([CH2]c1ccccc1); 77.7